## Calculated bond dissociation enthalpy by substituent (isolated molecules, 298.15 K, from a machine-learned potential, ±0.03 eV)

substituent	molecule	product	bond dissociation enthalpy (eV)
vinyl	C=CCNS(=O)(=O)c1cccc(C=C)c1	C=CCN[S](=O)=O + C=Cc1c[c]ccc1	3.702
methoxy	C=CCNS(=O)(=O)c1cccc(OC)c1	C=CCN[S](=O)=O + COc1c[c]ccc1	3.710
bromo	C=CCNS(=O)(=O)c1cccc(Br)c1	C=CCN[S](=O)=O + Brc1c[c]ccc1	3.658
isopropyl	C=CCNS(=O)(=O)c1cccc(C(C)C)c1	C=CCN[S](=O)=O + CC(C)c1c[c]ccc1	3.708
acetyl	C=CCNS(=O)(=O)c1cccc(C(C)=O)c1	C=CCN[S](=O)=O + CC(=O)c1c[c]ccc1	3.682
dimethylamino	C=CCNS(=O)(=O)c1cccc(N(C)C)c1	C=CCN[S](=O)=O + CN(C)c1c[c]ccc1	3.734
mercapto	C=CCNS(=O)(=O)c1cccc(S)c1	C=CCN[S](=O)=O + Sc1c[c]ccc1	3.682
methylsulfonyl	C=CCNS(=O)(=O)c1cccc(S(C)(=O)=O)c1	C=CCN[S](=O)=O + CS(=O)(=O)c1c[c]ccc1	3.661
hydroxy	C=CCNS(=O)(=O)c1cccc(O)c1	C=CCN[S](=O)=O + Oc1c[c]ccc1	3.681
fluoro	C=CCNS(=O)(=O)c1cccc(F)c1	C=CCN[S](=O)=O + Fc1c[c]ccc1	3.663
acetoxy	C=CCNS(=O)(=O)c1cccc(OC(C)=O)c1	C=CCN[S](=O)=O + CC(=O)Oc1c[c]ccc1	3.716
amino	C=CCNS(=O)(=O)c1cccc(N)c1	C=CCN[S](=O)=O + Nc1c[c]ccc1	3.720
chloro	C=CCNS(=O)(=O)c1cccc(Cl)c1	C=CCN[S](=O)=O + Clc1c[c]ccc1	3.660
trifluoromethyl	C=CCNS(=O)(=O)c1cccc(C(F)(F)F)c1	C=CCN[S](=O)=O + FC(F)(F)c1c[c]ccc1	3.660
formyl	C=CCNS(=O)(=O)c1cccc(C=O)c1	C=CCN[S](=O)=O + O=Cc1c[c]ccc1	3.631
hydroxymethyl	C=CCNS(=O)(=O)c1cccc(CO)c1	C=CCN[S](=O)=O + OCc1c[c]ccc1	3.694
cyclopropyl	C=CCNS(=O)(=O)c1cccc(C2CC2)c1	C=CCN[S](=O)=O + [c]1cccc(C2CC2)c1	3.668
methoxycarbonyl	C=CCNS(=O)(=O)c1cccc(C(=O)OC)c1	C=CCN[S](=O)=O + COC(=O)c1c[c]ccc1	3.669
ethynyl	C#Cc1cccc(S(=O)(=O)NCC=C)c1	C#Cc1c[c]ccc1 + C=CCN[S](=O)=O	3.679
carboxy	C=CCNS(=O)(=O)c1cccc(C(=O)O)c1	C=CCN[S](=O)=O + O=C(O)c1c[c]ccc1	3.671

substituent	molecule	product	bond dissociation enthalpy (eV)
allyl	C=CCC(Br)CCc1ccc(C(F)(F)F)cc1	C=CC[CH]Br + [CH2]Cc1ccc(C(F)(F)F)cc1	3.957
acetyl	CC(=O)C(Br)CCc1ccc(C(F)(F)F)cc1	CC(=O)[CH]Br + [CH2]Cc1ccc(C(F)(F)F)cc1	3.610
H	FC(F)(F)c1ccc(CCCBr)cc1	[CH2]Cc1ccc(C(F)(F)F)cc1 + [CH2]Br	3.956
amino	NC(Br)CCc1ccc(C(F)(F)F)cc1	N[CH]Br + [CH2]Cc1ccc(C(F)(F)F)cc1	3.912
fluoro	FC(Br)CCc1ccc(C(F)(F)F)cc1	F[CH]Br + [CH2]Cc1ccc(C(F)(F)F)cc1	4.065
cyanomethyl	N#CCC(Br)CCc1ccc(C(F)(F)F)cc1	N#CC[CH]Br + [CH2]Cc1ccc(C(F)(F)F)cc1	4.000

substituent	molecule	product	bond dissociation enthalpy (eV)
2-hydroxyethyl	CC(O)(O)CCCO	C[C](O)O + [CH2]CCO	3.910
methoxycarbonyl	COC(=O)CC(C)(O)O	[CH2]C(=O)OC + C[C](O)O	3.784
acetyl	CC(=O)CC(C)(O)O	[CH2]C(C)=O + C[C](O)O	3.701
H	CC(C)(O)O	[CH3] + C[C](O)O	3.873
4-methylphenyl	Cc1ccc(CC(C)(O)O)cc1	[CH2]c1ccc(C)cc1 + C[C](O)O	3.367
cyclopropyl	CC(O)(O)CC1CC1	C[C](O)O + [CH2]C1CC1	3.758
methoxy	COCC(C)(O)O	[CH2]OC + C[C](O)O	3.734